Computed isomers of C7H15NOS (gas phase, 298.15 K, from a machine-learned potential, ±0.8 kJ/mol):

isomer: ΔH relative to the lowest isomer listed (kJ/mol)
- CN(C)[C@H]1CC[C@@H]1[S@](C)=O: 0.0
- CN(C)[C@H]1CC[C@@H]1[S@@](C)=O: 3.1
- CN(C)[C@H]1CC[C@H]1[S@@](C)=O: 10.1
- CN(C)[C@H]1CC[C@H]1[S@](C)=O: 11.4